## Conformers (computed, gas phase, atoms numbered as in the SMILES, hydrogens last, from a machine-learned potential, ±0.1 kcal/mol)

### COC(=O)c1ccc([C@H](O)N2CCC[C@H](N)[C@@H]2N)cn1

conformer: shape | relative energy (kcal/mol)
1: C1-O2-C3-O4 0°; O2-C3-C5-C6 180°; C7-C8-C9-O10 78°; C8-C9-O10-H27 -56°; C8-C9-N11-C12 -64°; C9 on N11 equatorial; N16 on C15 equatorial; N18 on C17 axial | 0.00
2: C1-O2-C3-O4 0°; O2-C3-C5-C6 -179°; C7-C8-C9-O10 154°; C8-C9-O10-H27 -38°; C8-C9-N11-C12 -153°; C9 on N11 equatorial; N16 on C15 equatorial; N18 on C17 axial | 0.88
3: C1-O2-C3-O4 0°; O2-C3-C5-C6 -179°; C7-C8-C9-O10 170°; C8-C9-O10-H27 159°; C8-C9-N11-C12 66° | 3.22
4: C1-O2-C3-O4 0°; O2-C3-C5-C6 -177°; C7-C8-C9-O10 -2°; C8-C9-O10-H27 168°; C8-C9-N11-C12 -164° | 3.41
5: C1-O2-C3-O4 0°; O2-C3-C5-C6 1°; C7-C8-C9-O10 -123°; C8-C9-O10-H27 -172°; C8-C9-N11-C12 -53°; C9 on N11 axial; N16 on C15 axial; N18 on C17 equatorial; hydrogen bond O10-H···N18 1.90 Å | 4.95

### CSc1coc(C(C)(C)C)n1

1: C1-S2-C3-C4 131°; O5-C6-C7-C8 -61° | 0.00
2: C1-S2-C3-C4 0°; O5-C6-C7-C8 57° | 0.61
3: C1-S2-C3-C4 180°; O5-C6-C7-C8 -60° | 0.92

### CC(=O)NCSC(=O)Cc1ccncc1

1: C1-C2-N4-C5 169°; C2-N4-C5-S6 -79°; N4-C5-S6-C7 -66°; C5-S6-C7-O8 -4°; S6-C7-C9-C10 -97° | 0.00
2: C1-C2-N4-C5 170°; C2-N4-C5-S6 -80°; N4-C5-S6-C7 -67°; C5-S6-C7-O8 -3°; S6-C7-C9-C10 -100° | 0.01
3: C1-C2-N4-C5 173°; C2-N4-C5-S6 -84°; N4-C5-S6-C7 -66°; C5-S6-C7-O8 -3°; S6-C7-C9-C10 -100° | 0.06
4: C1-C2-N4-C5 -172°; C2-N4-C5-S6 86°; N4-C5-S6-C7 69°; C5-S6-C7-O8 -4°; S6-C7-C9-C10 -96° | 0.30
5: C1-C2-N4-C5 176°; C2-N4-C5-S6 -89°; N4-C5-S6-C7 -68°; C5-S6-C7-O8 5°; S6-C7-C9-C10 96° | 0.34

### CCC(Cc1ccc(OC)cc1)(OC)OC

1: C1-C2-C3-C4 61°; C2-C3-C4-C5 51°; C3-C4-C5-C6 -119°; C7-C8-O9-C10 -179°; C2-C3-O13-C14 -57° | 0.00
2: C1-C2-C3-C4 58°; C2-C3-C4-C5 49°; C3-C4-C5-C6 64°; C7-C8-O9-C10 0°; C2-C3-O13-C14 180° | 0.43
3: C1-C2-C3-C4 60°; C2-C3-C4-C5 52°; C3-C4-C5-C6 -111°; C7-C8-O9-C10 -179°; C2-C3-O13-C14 179° | 0.46
4: C1-C2-C3-C4 77°; C2-C3-C4-C5 -54°; C3-C4-C5-C6 -70°; C7-C8-O9-C10 -180°; C2-C3-O13-C14 -59° | 1.50
5: C1-C2-C3-C4 76°; C2-C3-C4-C5 -54°; C3-C4-C5-C6 109°; C7-C8-O9-C10 -180°; C2-C3-O13-C14 -58° | 1.59

### CC(C)(C)c1cccc(N[C@]2(C)CCSC2)c1

1: C1-C2-C5-C6 1°; C8-C9-N10-C11 147°; C9-N10-C11-C12 -46° | 0.00
2: C1-C2-C5-C6 180°; C8-C9-N10-C11 -37°; C9-N10-C11-C12 -46° | 0.28
3: C1-C2-C5-C6 179°; C8-C9-N10-C11 165°; C9-N10-C11-C12 -166° | 0.31
4: C1-C2-C5-C6 -59°; C8-C9-N10-C11 32°; C9-N10-C11-C12 -83° | 0.37
5: C1-C2-C5-C6 180°; C8-C9-N10-C11 22°; C9-N10-C11-C12 169° | 0.65

### C[C@H]1[C@H](C[C@@H](NN)NO)CCC[C@H]1[N+](=O)[O-]

1: C2-C3-C4-C5 161°; C3-C4-C5-N6 166°; C4-C5-N6-N7 -73°; C5-N6-N7-H26 151°; C4-C5-N8-O9 180°; C1 on C2 axial; C4 on C3 axial; N14 on C13 equatorial | 0.00
2: C2-C3-C4-C5 -46°; C3-C4-C5-N6 -176°; C4-C5-N6-N7 -164°; C5-N6-N7-H26 -153°; C4-C5-N8-O9 -65°; C1 on C2 equatorial; C4 on C3 equatorial; N14 on C13 axial | 0.34
3: C2-C3-C4-C5 -48°; C3-C4-C5-N6 173°; C4-C5-N6-N7 178°; C5-N6-N7-H26 -25°; C4-C5-N8-O9 -47°; C1 on C2 equatorial; C4 on C3 equatorial; N14 on C13 axial | 1.45
4: C2-C3-C4-C5 100°; C3-C4-C5-N6 71°; C4-C5-N6-N7 72°; C5-N6-N7-H26 -149°; C4-C5-N8-O9 63°; C1 on C2 equatorial; C4 on C3 equatorial; N14 on C13 axial | 1.63
5: C2-C3-C4-C5 178°; C3-C4-C5-N6 -174°; C4-C5-N6-N7 -166°; C5-N6-N7-H26 30°; C4-C5-N8-O9 -63°; C1 on C2 equatorial; C4 on C3 equatorial; N14 on C13 axial | 2.39